**Reaction energies, computed (gas phase, 298.15 K, ±0.03 eV)**

| reaction | reaction enthalpy (eV) | ΔG (eV) | log10 K |
| --- | --- | --- | --- |
| CSC1CCC(=O)C(C(C)C)C1 + water, O ⇌ CSC1CCC(O)(O)C(C(C)C)C1 | -0.204 | 0.299 | -5.0 |
| CSC1CCC(=O)C(C(C)C)C1 + hydrogen peroxide, OO ⇌ CC(C)C1CC(S(C)=O)CCC1=O + water, O | -2.248 | -2.193 | 37.1 |
| CSC1CCC(=O)C(C(C)C)C1 + hydrogen cyanide, C#N ⇌ CSC1CCC(O)(C#N)C(C(C)C)C1 | -0.488 | -0.002 | 0.0 |
| CSC1CCC(=O)C(C(C)C)C1 + chlorine, ClCl ⇌ CSC1CCC(=O)C(C(C)C)C1Cl + hydrogen chloride, Cl | -1.235 | -1.202 | 20.3 |
| CSC1CCC(=O)C(C)C1 + water, O ⇌ CSC1CCC(O)(O)C(C)C1 | -0.294 | 0.221 | -3.7 |
| CSC1CCC(=O)C(C)C1 + hydroxylamine, NO ⇌ CSC1CCC(=NO)C(C)C1 + water, O | -0.456 | -0.387 | 6.5 |
| CSC1CCC(=O)C(C)C1 + hydrogen, [H][H] ⇌ CSC1CCC(O)C(C)C1 | -0.630 | -0.243 | 4.1 |
| CSC1CCC(=O)C(C)C1 + methylamine, CN ⇌ CN=C1CCC(SC)CC1C + water, O | 0.003 | 0.053 | -0.9 |
| CSC1CCC(=O)C(Cc2ccccc2)C1 + chlorine, ClCl ⇌ CSC1CCC(=O)C(Cc2ccccc2Cl)C1 + hydrogen chloride, Cl | -1.314 | -1.267 | 21.4 |
| CSC1CCC(=O)C(Cc2ccccc2)C1 + nitric acid, O[N+](=O)[O-] ⇌ CSC1CCC(=O)C(Cc2cccc([N+](=O)[O-])c2)C1 + water, O | -1.304 | -1.212 | 20.5 |
| CSC1CCC(=O)C(Cc2ccccc2)C1 + hydrogen, [H][H] ⇌ CSC1CCC(O)C(Cc2ccccc2)C1 | -0.645 | -0.244 | 4.1 |
| CSC1CCC(=O)C(Cc2ccccc2)C1 + methane, C ⇌ CSC1CCC(=O)C(C)C1 + toluene, Cc1ccccc1 | 0.150 | 0.013 | -0.2 |